Acidities of C1COCCN1, calculated (isolated molecules, 298.15 K, ±0.4 kcal/mol):

| ion formed | atom | deprotonation enthalpy (kcal/mol) |
| --- | --- | --- |
| C1COCC[N-]1 | N | 386.5 |